## Calculated bond lengths and angles (isolated molecules, atoms numbered as in the SMILES, hydrogens last)

### CS[C@@H](C=O)/C=C/NC(C)=O

bond     length (Å)
C1-S2    1.801
S2-C3    1.837
C3-C4    1.509
C4=O5    1.208
C3-C6    1.486
C6=C7    1.335
C7-N8    1.390
N8-C9    1.374
C9-C10   1.507
C9=O11   1.214
C1-H12   1.087
C1-H13   1.087
C1-H14   1.088
C3-H15   1.091
C4-H16   1.102
C6-H17   1.083
C7-H18   1.081
N8-H19   1.004
C10-H20  1.089
C10-H21  1.088
C10-H22  1.085

angle       value (degrees)
C1-S2-C3    100.2
S2-C3-C4    102.8
S2-C3-C6    115.0
C4-C3-C6    114.0
C3-C4-O5    123.7
C3-C6-C7    121.8
C6-C7-N8    124.0
C7-N8-C9    122.3
N8-C9-C10   115.0
N8-C9-O11   122.1
C10-C9-O11  122.8

### C#CC[C@@H](C=C)S/C=C/OC(C)=O

bond     length (Å)
C1#C2    1.205
C2-C3    1.462
C3-C4    1.534
C4-C5    1.492
C5=C6    1.333
C4-S7    1.831
S7-C8    1.749
C8=C9    1.331
C9-O10   1.378
O10-C11  1.365
C11-C12  1.496
C11=O13  1.199
C1-H14   1.061
C3-H15   1.091
C3-H16   1.091
C4-H17   1.090
C5-H18   1.084
C6-H19   1.082
C6-H20   1.080
C8-H21   1.083
C9-H22   1.079
C12-H23  1.087
C12-H24  1.088
C12-H25  1.084

angle        value (degrees)
C1-C2-C3     179.5
C2-C3-C4     113.7
C3-C4-C5     112.9
C3-C4-S7     107.8
C5-C4-S7     110.7
C4-C5-C6     123.4
C4-S7-C8     99.5
S7-C8-C9     120.2
C8-C9-O10    119.0
C9-O10-C11   116.9
O10-C11-C12  110.0
O10-C11-O13  123.7
C12-C11-O13  126.3

### C#CC[C@@H](C=C)S/C=C\OC(C)=O

bond     length (Å)
C1#C2    1.205
C2-C3    1.462
C3-C4    1.531
C4-C5    1.497
C5=C6    1.332
C4-S7    1.828
S7-C8    1.746
C8=C9    1.332
C9-O10   1.378
O10-C11  1.363
C11-C12  1.496
C11=O13  1.199
C1-H14   1.061
C3-H15   1.090
C3-H16   1.091
C4-H17   1.092
C5-H18   1.083
C6-H19   1.080
C6-H20   1.081
C8-H21   1.081
C9-H22   1.078
C12-H23  1.087
C12-H24  1.084
C12-H25  1.088

angle        value (degrees)
C1-C2-C3     178.5
C2-C3-C4     112.6
C3-C4-C5     115.7
C3-C4-S7     110.7
C5-C4-S7     110.1
C4-C5-C6     125.8
C4-S7-C8     99.9
S7-C8-C9     123.4
C8-C9-O10    119.5
C9-O10-C11   117.0
O10-C11-C12  110.0
O10-C11-O13  123.6
C12-C11-O13  126.4

### O/N=C/c1cc(COc2[nH]c(F)cc2C(F)F)ncn1

bond     length (Å)
O1-N2    1.384
N2=C3    1.277
C3-C4    1.465
C4:C5    1.396
C5:C6    1.382
C6-C7    1.507
C7-O8    1.427
O8-C9    1.356
C9:N10   1.369
N10:C11  1.365
C11-F12  1.326
C11:C13  1.357
C13:C14  1.438
C14-C15  1.473
C15-F16  1.365
C15-F17  1.367
C6:N18   1.344
N18:C19  1.328
C19:N20  1.332
N20:C4   1.336
C14:C9   1.368
O1-H21   0.960
C3-H22   1.085
C5-H23   1.079
C7-H24   1.092
C7-H25   1.088
N10-H26  1.014
C13-H27  1.074
C15-H28  1.088
C19-H29  1.082

angle       value (degrees)
O1-N2-C3    110.9
N2-C3-C4    119.1
C3-C4-C5    122.8
C3-C4-N20   115.5
C5-C4-N20   121.8
C4-C5-C6    117.3
C5-C6-C7    121.3
C5-C6-N18   121.4
C7-C6-N18   117.4
C6-C7-O8    111.5
C7-O8-C9    115.5
O8-C9-N10   121.6
O8-C9-C14   129.2
N10-C9-C14  109.1

### C=C[C@@H](O/C=C/SC)C(=O)O

bond     length (Å)
C1=C2    1.330
C2-C3    1.497
C3-O4    1.414
O4-C5    1.356
C5=C6    1.339
C6-S7    1.754
S7-C8    1.805
C3-C9    1.526
C9=O10   1.201
C9-O11   1.340
C1-H12   1.081
C1-H13   1.080
C2-H14   1.082
C3-H15   1.091
C5-H16   1.080
C6-H17   1.082
C8-H18   1.088
C8-H19   1.088
C8-H20   1.087
O11-H21  0.966

angle       value (degrees)
C1-C2-C3    122.8
C2-C3-O4    107.3
C2-C3-C9    109.2
O4-C3-C9    112.0
C3-O4-C5    116.5
O4-C5-C6    127.5
C5-C6-S7    119.3
C6-S7-C8    99.8
C3-C9-O10   123.7
C3-C9-O11   112.2
O10-C9-O11  124.0

### O=[N+]([O-])c1cccc2ncncc12

bond     length (Å)
O1=N2    1.221
N2-O3    1.223
N2-C4    1.469
C4:C5    1.367
C5:C6    1.410
C6:C7    1.369
C7:C8    1.416
C8:N9    1.362
N9:C10   1.308
C10:N11  1.358
N11:C12  1.311
C12:C13  1.422
C13:C4   1.419
C13:C8   1.414
C5-H14   1.079
C6-H15   1.080
C7-H16   1.080
C10-H17  1.081
C12-H18  1.079

angle       value (degrees)
O1-N2-O3    124.9
O1-N2-C4    117.4
O3-N2-C4    117.7
N2-C4-C5    116.6
N2-C4-C13   121.2
C5-C4-C13   122.1
C4-C5-C6    119.7
C5-C6-C7    120.4
C6-C7-C8    120.1
C7-C8-N9    118.0
C7-C8-C13   120.5
N9-C8-C13   121.5
C8-N9-C10   116.4
N9-C10-N11  127.3